## Bond dissociation enthalpies (computed, isolated molecules, 298.15 K, from a machine-learned potential, ±0.6 kcal/mol)

### CC(C)(C)c1c[nH]c2cc(CO)ccc12

bond: radicals formed, bond dissociation enthalpy (kcal/mol)
C-H: CC(C)(C)c1[c][nH]c2cc(CO)ccc12 + hydrogen atom ([H]), 118.7
C-H: CC(C)(C)c1c[nH]c2[c]c(CO)ccc12 + hydrogen atom ([H]), 113.4
C-H: CC(C)(C)c1c[nH]c2cc(CO)[c]cc12 + hydrogen atom ([H]), 113.2
C-H: CC(C)(C)c1c[nH]c2cc(CO)c[c]c12 + hydrogen atom ([H]), 111.8
C-C: tert-butyl radical (C[C](C)C) + OCc1ccc2[c]c[nH]c2c1, 106.6
O-H: CC(C)(C)c1c[nH]c2cc(C[O])ccc12 + hydrogen atom ([H]), 104.5
C-H: [CH2]C(C)(C)c1c[nH]c2cc(CO)ccc12 + hydrogen atom ([H]), 101.9
C-C: CC(C)(C)c1c[nH]c2c[c]ccc12 + [CH2]O, 99.6
N-H: CC(C)(C)C1=C[N]c2cc(CO)ccc21 + hydrogen atom ([H]), 90.4
C-H: CC(C)(C)c1c[nH]c2cc([CH]O)ccc12 + hydrogen atom ([H]), 83.0
C-O: [CH2]c1ccc2c(C(C)(C)C)c[nH]c2c1 + hydroxyl radical ([OH]), 80.8
C-C: methyl radical ([CH3]) + C[C](C)c1c[nH]c2cc(CO)ccc12, 77.0

### CC(C)(C)c1c[nH]c2cc(Cl)ccc12

C-H: CC(C)(C)c1[c][nH]c2cc(Cl)ccc12 + hydrogen atom ([H]), 118.8
C-H: CC(C)(C)c1c[nH]c2[c]c(Cl)ccc12 + hydrogen atom ([H]), 115.1
C-H: CC(C)(C)c1c[nH]c2cc(Cl)[c]cc12 + hydrogen atom ([H]), 114.6
C-H: CC(C)(C)c1c[nH]c2cc(Cl)c[c]c12 + hydrogen atom ([H]), 112.0
C-C: tert-butyl radical (C[C](C)C) + Clc1ccc2[c]c[nH]c2c1, 106.8
C-H: [CH2]C(C)(C)c1c[nH]c2cc(Cl)ccc12 + hydrogen atom ([H]), 101.9
C-Cl: CC(C)(C)c1c[nH]c2c[c]ccc12 + chlorine atom ([Cl]), 97.3
N-H: CC(C)(C)C1=C[N]c2cc(Cl)ccc21 + hydrogen atom ([H]), 90.4
C-C: methyl radical ([CH3]) + C[C](C)c1c[nH]c2cc(Cl)ccc12, 77.1

### CC(C)(C)c1ccc2c(C(F)(F)F)c[nH]c2c1

C-F: CC(C)(C)c1ccc2c([C](F)F)c[nH]c2c1 + fluorine atom ([F]), 121.6
C-H: CC(C)(C)c1ccc2c(C(F)(F)F)[c][nH]c2c1 + hydrogen atom ([H]), 120.7
C-C: CC(C)(C)c1ccc2[c]c[nH]c2c1 + F[C](F)F, 119.3
C-H: CC(C)(C)c1c[c]c2c(C(F)(F)F)c[nH]c2c1 + hydrogen atom ([H]), 113.8
C-H: CC(C)(C)c1[c]c2[nH]cc(C(F)(F)F)c2cc1 + hydrogen atom ([H]), 112.5
C-H: CC(C)(C)c1[c]cc2c(C(F)(F)F)c[nH]c2c1 + hydrogen atom ([H]), 111.9
C-H: [CH2]C(C)(C)c1ccc2c(C(F)(F)F)c[nH]c2c1 + hydrogen atom ([H]), 102.3
C-C: tert-butyl radical (C[C](C)C) + FC(F)(F)c1c[nH]c2c[c]ccc12, 98.8
N-H: CC(C)(C)c1ccc2c(c1)[N]C=C2C(F)(F)F + hydrogen atom ([H]), 94.9
C-C: methyl radical ([CH3]) + C[C](C)c1ccc2c(C(F)(F)F)c[nH]c2c1, 75.6

### CC(C)(C)c1ccc2c(C(N)=O)c[nH]c2c1

C-H: CC(C)(C)c1ccc2c(C(N)=O)[c][nH]c2c1 + hydrogen atom ([H]), 118.7
C-H: CC(C)(C)c1[c]c2[nH]cc(C(N)=O)c2cc1 + hydrogen atom ([H]), 112.3
C-H: CC(C)(C)c1[c]cc2c(C(N)=O)c[nH]c2c1 + hydrogen atom ([H]), 111.7
C-H: CC(C)(C)c1c[c]c2c(C(N)=O)c[nH]c2c1 + hydrogen atom ([H]), 110.8
C-C: CC(C)(C)c1ccc2[c]c[nH]c2c1 + N[C]=O, 109.7
N-H: CC(C)(C)c1ccc2c(C([NH])=O)c[nH]c2c1 + hydrogen atom ([H]), 108.6
C-H: [CH2]C(C)(C)c1ccc2c(C(N)=O)c[nH]c2c1 + hydrogen atom ([H]), 102.0
C-C: tert-butyl radical (C[C](C)C) + NC(=O)c1c[nH]c2c[c]ccc12, 98.9
C-N: CC(C)(C)c1ccc2c([C]=O)c[nH]c2c1 + amino radical ([NH2]), 96.3
N-H: CC(C)(C)c1ccc2c(c1)[N]C=C2C(N)=O + hydrogen atom ([H]), 92.6
C-C: methyl radical ([CH3]) + C[C](C)c1ccc2c(C(N)=O)c[nH]c2c1, 75.9

### CC(C)(C)c1ccc2c(C3CC3)c[nH]c2c1

C-C: CC(C)(C)c1ccc2[c]c[nH]c2c1 + [CH]1CC1, 119.2
C-H: CC(C)(C)c1ccc2c(C3CC3)[c][nH]c2c1 + hydrogen atom ([H]), 119.2
C-H: CC(C)(C)c1c[c]c2c(C3CC3)c[nH]c2c1 + hydrogen atom ([H]), 112.2
C-H: CC(C)(C)c1[c]c2[nH]cc(C3CC3)c2cc1 + hydrogen atom ([H]), 112.1
C-H: CC(C)(C)c1[c]cc2c(C3CC3)c[nH]c2c1 + hydrogen atom ([H]), 111.6
C-H: CC(C)(C)c1ccc2c(C3[CH]C3)c[nH]c2c1 + hydrogen atom ([H]), 108.5
C-H: [CH2]C(C)(C)c1ccc2c(C3CC3)c[nH]c2c1 + hydrogen atom ([H]), 102.3
C-C: tert-butyl radical (C[C](C)C) + [c]1ccc2c(C3CC3)c[nH]c2c1, 98.3
C-H: CC(C)(C)c1ccc2c([C]3CC3)c[nH]c2c1 + hydrogen atom ([H]), 97.2
N-H: CC(C)(C)c1ccc2c(c1)[N]C=C2C1CC1 + hydrogen atom ([H]), 87.6
C-C: methyl radical ([CH3]) + C[C](C)c1ccc2c(C3CC3)c[nH]c2c1, 75.7

### CC(C)(C)c1ccc2c(C=O)c[nH]c2c1

C-H: CC(C)(C)c1ccc2c(C=O)[c][nH]c2c1 + hydrogen atom ([H]), 119.4
C-H: CC(C)(C)c1c[c]c2c(C=O)c[nH]c2c1 + hydrogen atom ([H]), 114.1
C-H: CC(C)(C)c1[c]c2[nH]cc(C=O)c2cc1 + hydrogen atom ([H]), 112.4
C-H: CC(C)(C)c1[c]cc2c(C=O)c[nH]c2c1 + hydrogen atom ([H]), 111.6
C-C: CC(C)(C)c1ccc2[c]c[nH]c2c1 + formyl radical ([CH]=O), 108.9
C-H: [CH2]C(C)(C)c1ccc2c(C=O)c[nH]c2c1 + hydrogen atom ([H]), 102.0
C-C: tert-butyl radical (C[C](C)C) + O=Cc1c[nH]c2c[c]ccc12, 98.6
N-H: CC(C)(C)c1ccc2c(c1)[N]C=C2C=O + hydrogen atom ([H]), 93.9
C-H: CC(C)(C)c1ccc2c([C]=O)c[nH]c2c1 + hydrogen atom ([H]), 90.0
C-C: methyl radical ([CH3]) + C[C](C)c1ccc2c(C=O)c[nH]c2c1, 75.8

### CC(C)(C)c1ccc2c(CO)c[nH]c2c1

C-H: CC(C)(C)c1ccc2c(CO)[c][nH]c2c1 + hydrogen atom ([H]), 119.2
C-H: CC(C)(C)c1c[c]c2c(CO)c[nH]c2c1 + hydrogen atom ([H]), 113.1
C-H: CC(C)(C)c1[c]c2[nH]cc(CO)c2cc1 + hydrogen atom ([H]), 112.2
C-H: CC(C)(C)c1[c]cc2c(CO)c[nH]c2c1 + hydrogen atom ([H]), 111.6
C-C: CC(C)(C)c1ccc2[c]c[nH]c2c1 + [CH2]O, 107.0
O-H: CC(C)(C)c1ccc2c(C[O])c[nH]c2c1 + hydrogen atom ([H]), 105.7
C-H: [CH2]C(C)(C)c1ccc2c(CO)c[nH]c2c1 + hydrogen atom ([H]), 102.3
C-C: tert-butyl radical (C[C](C)C) + OCc1c[nH]c2c[c]ccc12, 98.4
N-H: CC(C)(C)c1ccc2c(c1)[N]C=C2CO + hydrogen atom ([H]), 91.4
C-H: CC(C)(C)c1ccc2c([CH]O)c[nH]c2c1 + hydrogen atom ([H]), 85.2
C-O: [CH2]c1c[nH]c2cc(C(C)(C)C)ccc12 + hydroxyl radical ([OH]), 81.5
C-C: methyl radical ([CH3]) + C[C](C)c1ccc2c(CO)c[nH]c2c1, 75.5

### CC(C)(C)c1ccc2c(N)c[nH]c2c1

C-H: CC(C)(C)c1c[c]c2c(N)c[nH]c2c1 + hydrogen atom ([H]), 112.6
C-H: CC(C)(C)c1[c]c2[nH]cc(N)c2cc1 + hydrogen atom ([H]), 112.2
C-H: CC(C)(C)c1[c]cc2c(N)c[nH]c2c1 + hydrogen atom ([H]), 111.7
C-H: CC(C)(C)c1ccc2c(N)[c][nH]c2c1 + hydrogen atom ([H]), 110.3
C-N: CC(C)(C)c1ccc2[c]c[nH]c2c1 + amino radical ([NH2]), 106.3
C-H: [CH2]C(C)(C)c1ccc2c(N)c[nH]c2c1 + hydrogen atom ([H]), 102.5
C-C: tert-butyl radical (C[C](C)C) + Nc1c[nH]c2c[c]ccc12, 98.3
N-H: CC(C)(C)c1ccc2c([NH])c[nH]c2c1 + hydrogen atom ([H]), 82.7
N-H: CC(C)(C)c1ccc2c(c1)[N]C=C2N + hydrogen atom ([H]), 80.0
C-C: methyl radical ([CH3]) + C[C](C)c1ccc2c(N)c[nH]c2c1, 75.3